Calculated positions (Å), relaxed molecules. Atoms in the order of the SMILES, hydrogens last

atom,x (Å),y (Å),z (Å)
C1,3.29,2.74,1.82
C2,2.23,1.97,1.08
O3,2.46,0.98,0.43
C4,0.82,2.53,1.21
O5,-0.10,1.81,0.41
C6,0.04,2.03,-0.91
O7,0.78,2.86,-1.37
C8,-0.89,1.16,-1.73
C9,-1.05,-0.24,-1.21
C10,0.07,-1.03,-0.94
C11,-0.09,-2.33,-0.48
C12,-1.36,-2.84,-0.27
C13,-1.51,-4.23,0.29
F14,-2.71,-4.75,0.02
F15,-1.38,-4.24,1.62
F16,-0.59,-5.06,-0.20
C17,-2.48,-2.07,-0.53
C18,-2.32,-0.77,-1.00
H19,4.21,2.16,1.85
H20,2.96,2.99,2.83
H21,3.47,3.68,1.29
H22,0.83,3.59,0.96
H23,0.48,2.40,2.24
H24,-0.49,1.16,-2.74
H25,-1.85,1.67,-1.76
H26,1.06,-0.62,-1.07
H27,0.78,-2.93,-0.27
H28,-3.47,-2.47,-0.37
H29,-3.20,-0.16,-1.19

Bonds of each atom but hydrogen, with their lengths:
C1: C2 1.50, H19 1.09, H20 1.09, H21 1.09
C2: C1 1.50, O3 1.21, C4 1.52
O3: C2 1.21
C4: C2 1.52, O5 1.42, H22 1.09, H23 1.09
O5: C4 1.42, C6 1.35
C6: O5 1.35, O7 1.20, C8 1.51
O7: C6 1.20
C8: C6 1.51, C9 1.50, H24 1.09, H25 1.09
C9: C8 1.50, C10 1.40, C18 1.39
C10: C9 1.40, C11 1.39, H26 1.08
C11: C10 1.39, C12 1.38, H27 1.08
C12: C11 1.38, C13 1.51, C17 1.38
C13: C12 1.51, F14 1.34, F15 1.34, F16 1.33
F14: C13 1.34
F15: C13 1.34
F16: C13 1.33
C17: C12 1.38, C18 1.39, H28 1.08
C18: C9 1.39, C17 1.39, H29 1.09

Double bonds: C2=O3, C6=O7
Aromatic bonds: C9:C10, C9:C18, C10:C11, C11:C12, C12:C17, C17:C18

SMILES: CC(=O)COC(=O)Cc1ccc(C(F)(F)F)cc1

---

atom,x (Å),y (Å),z (Å)
C1,4.17,-2.06,-0.39
C2,3.00,-2.27,-0.21
C3,1.57,-2.50,-0.01
C4,0.75,-1.34,-0.47
C5,-0.14,-0.70,0.30
C6,-0.92,0.43,-0.19
N7,-1.76,1.03,0.55
C8,-2.47,2.16,-0.05
N9,-2.30,3.39,0.68
H10,5.21,-1.88,-0.54
H11,1.28,-3.40,-0.56
H12,1.37,-2.70,1.05
H13,0.90,-1.01,-1.49
H14,-0.30,-0.99,1.33
H15,-0.75,0.73,-1.23
H16,-2.15,2.32,-1.09
H17,-3.53,1.90,-0.06
H18,-2.61,3.26,1.64
H19,-1.32,3.63,0.73

Bonds of each atom but hydrogen, with their lengths:
C1: C2 1.20, H10 1.07
C2: C1 1.20, C3 1.46
C3: C2 1.46, C4 1.49, H11 1.09, H12 1.10
C4: C3 1.49, C5 1.34, H13 1.08
C5: C4 1.34, C6 1.46, H14 1.08
C6: C5 1.46, N7 1.27, H15 1.10
N7: C6 1.27, C8 1.46
C8: N7 1.46, N9 1.44, H16 1.10, H17 1.09
N9: C8 1.44, H18 1.02, H19 1.01

Double bonds: C4=C5, C6=N7
Triple bond: C1#C2

SMILES: C#CC/C=C/C=N/CN

---

atom,x (Å),y (Å),z (Å)
C1,-0.82,-0.12,-2.72
C2,0.49,-0.22,-2.47
C3,1.35,0.93,-2.07
C4,2.03,0.70,-0.71
N5,1.09,0.45,0.37
C6,0.22,1.54,0.72
C7,0.85,-0.84,0.76
C8,-0.20,-1.38,1.42
C9,-1.48,-0.72,1.74
C10,-2.42,-1.32,2.68
O11,-1.66,-0.18,3.08
H12,-1.41,-0.98,-3.00
H13,-1.33,0.83,-2.66
H14,0.97,-1.19,-2.54
H15,0.76,1.85,-2.04
H16,2.15,1.09,-2.80
H17,2.70,-0.16,-0.77
H18,2.63,1.58,-0.45
H19,-0.16,1.40,1.73
H20,0.79,2.47,0.69
H21,-0.63,1.65,0.04
H22,1.68,-1.50,0.52
H23,-0.08,-2.40,1.73
H24,-1.90,-0.07,0.99
H25,-2.14,-2.25,3.18
H26,-3.48,-1.15,2.57

Bonds of each atom but hydrogen, with their lengths:
C1: C2 1.34, H12 1.08, H13 1.08
C2: C1 1.34, C3 1.49, H14 1.08
C3: C2 1.49, C4 1.54, H15 1.09, H16 1.09
C4: C3 1.54, N5 1.45, H17 1.09, H18 1.10
N5: C4 1.45, C6 1.44, C7 1.37
C6: N5 1.44, H19 1.09, H20 1.09, H21 1.09
C7: N5 1.37, C8 1.35, H22 1.09
C8: C7 1.35, C9 1.48, H23 1.07
C9: C8 1.48, C10 1.46, O11 1.46, H24 1.08
C10: C9 1.46, O11 1.43, H25 1.09, H26 1.08
O11: C9 1.46, C10 1.43

Double bonds: C1=C2, C7=C8

SMILES: C=CCCN(C)/C=C\[C@H]1CO1

---

atom,x (Å),y (Å),z (Å)
C1,2.64,-1.49,-0.59
N2,1.56,-2.44,-0.74
C3,0.57,-2.39,0.04
O4,-0.46,-3.26,-0.15
C5,0.29,-1.46,1.19
C6,-0.29,-0.15,0.70
C7,0.43,1.04,0.81
C8,-0.10,2.24,0.34
C9,-1.36,2.28,-0.25
N10,-1.92,3.49,-0.67
C11,-2.08,1.08,-0.37
C12,-1.55,-0.11,0.10
H13,2.81,-1.17,0.44
H14,2.44,-0.60,-1.18
H15,3.56,-1.94,-0.96
H16,-0.21,-3.78,-0.92
H17,-0.40,-1.95,1.86
H18,1.21,-1.27,1.74
H19,1.41,1.04,1.27
H20,0.47,3.16,0.45
H21,-1.25,4.20,-0.89
H22,-2.60,3.39,-1.40
H23,-3.06,1.10,-0.82
H24,-2.11,-1.02,0.00

Bonds of each atom but hydrogen, with their lengths:
C1: N2 1.45, H13 1.09, H14 1.09, H15 1.09
N2: C1 1.45, C3 1.26
C3: N2 1.26, O4 1.36, C5 1.51
O4: C3 1.36, H16 0.96
C5: C3 1.51, C6 1.51, H17 1.08, H18 1.09
C6: C5 1.51, C7 1.40, C12 1.40
C7: C6 1.40, C8 1.39, H19 1.08
C8: C7 1.39, C9 1.39, H20 1.09
C9: C8 1.39, N10 1.40, C11 1.40
N10: C9 1.40, H21 1.00, H22 1.00
C11: C9 1.40, C12 1.38, H23 1.08
C12: C6 1.40, C11 1.38, H24 1.07

Double bond: N2=C3
Aromatic bonds: C6:C7, C6:C12, C7:C8, C8:C9, C9:C11, C11:C12

SMILES: C/N=C(/O)Cc1ccc(N)cc1

---

atom,x (Å),y (Å),z (Å)
C1,1.33,-2.54,2.61
C2,1.81,-2.56,1.14
C3,0.60,-1.68,0.78
C4,0.74,-0.60,-0.25
C5,0.41,-0.89,-1.69
C6,-0.47,0.02,-0.87
C7,-0.51,1.48,-1.15
C8,-1.05,2.44,-0.06
C9,-1.68,3.29,-1.19
C10,-1.58,2.06,-2.11
C11,0.52,-1.28,2.27
H12,2.09,-2.47,3.39
H13,0.68,-3.39,2.82
H14,1.91,-3.52,0.64
H15,2.74,-2.00,1.02
H16,-0.26,-2.31,0.53
H17,1.57,0.07,-0.08
H18,1.02,-0.42,-2.45
H19,0.05,-1.88,-1.93
H20,-1.42,-0.41,-0.56
H21,0.49,1.82,-1.46
H22,-1.82,1.94,0.53
H23,-0.34,2.91,0.61
H24,-2.67,3.72,-1.01
H25,-1.00,4.08,-1.51
H26,-2.49,1.46,-2.06
H27,-1.30,2.21,-3.15
H28,1.10,-0.37,2.45
H29,-0.47,-1.16,2.72

Bonds of each atom but hydrogen, with their lengths:
C1: C2 1.55, C11 1.54, H12 1.09, H13 1.09
C2: C1 1.55, C3 1.54, H14 1.09, H15 1.09
C3: C2 1.54, C4 1.50, C11 1.54, H16 1.09
C4: C3 1.50, C5 1.51, C6 1.49, H17 1.08
C5: C4 1.51, C6 1.51, H18 1.08, H19 1.08
C6: C4 1.49, C5 1.51, C7 1.49, H20 1.09
C7: C6 1.49, C8 1.55, C10 1.55, H21 1.10
C8: C7 1.55, C9 1.55, H22 1.09, H23 1.08
C9: C8 1.55, C10 1.54, H24 1.09, H25 1.09
C10: C7 1.55, C9 1.54, H26 1.09, H27 1.09
C11: C1 1.54, C3 1.54, H28 1.09, H29 1.09

SMILES: C1CC([C@H]2C[C@@H]2C2CCC2)C1

---

atom,x (Å),y (Å),z (Å)
C1,-1.29,0.42,2.97
C2,-0.66,-0.16,1.71
C3,-0.92,-1.66,1.62
C4,0.83,0.17,1.68
C5,1.57,-0.31,0.45
C6,3.03,0.09,0.43
O7,0.90,0.30,-0.68
C8,0.91,-0.39,-1.83
O9,1.50,-1.43,-2.00
C10,0.11,0.32,-2.90
C11,-1.11,1.01,-2.36
C12,-2.39,0.94,-3.06
O13,-2.14,0.13,-1.90
H14,-0.85,-0.04,3.86
H15,-1.13,1.49,3.03
H16,-2.36,0.23,2.99
H17,-1.13,0.31,0.84
H18,-0.39,-2.19,2.42
H19,-1.98,-1.87,1.72
H20,-0.59,-2.08,0.67
H21,1.32,-0.28,2.55
H22,0.97,1.25,1.76
H23,1.48,-1.39,0.34
H24,3.13,1.17,0.50
H25,3.51,-0.26,-0.48
H26,3.55,-0.36,1.28
H27,-0.16,-0.42,-3.65
H28,0.77,1.05,-3.37
H29,-0.93,1.85,-1.70
H30,-2.45,0.38,-3.99
H31,-3.11,1.72,-2.92

Bonds of each atom but hydrogen, with their lengths:
C1: C2 1.52, H14 1.09, H15 1.08, H16 1.09
C2: C1 1.52, C3 1.53, C4 1.53, H17 1.09
C3: C2 1.53, H18 1.10, H19 1.09, H20 1.09
C4: C2 1.53, C5 1.51, H21 1.10, H22 1.09
C5: C4 1.51, C6 1.51, O7 1.45, H23 1.09
C6: C5 1.51, H24 1.09, H25 1.09, H26 1.09
O7: C5 1.45, C8 1.34
C8: O7 1.34, O9 1.21, C10 1.51
O9: C8 1.21
C10: C8 1.51, C11 1.50, H27 1.09, H28 1.09
C11: C10 1.50, C12 1.46, O13 1.43, H29 1.08
C12: C11 1.46, O13 1.44, H30 1.09, H31 1.07
O13: C11 1.43, C12 1.44

Double bond: C8=O9

SMILES: CC(C)C[C@H](C)OC(=O)C[C@H]1CO1